# Enthalpies of homolysis of C#CCC=CB(O)O (computed, gas phase, 298.15 K, ±1.9 kJ/mol)

bond  radicals formed         enthalpy of homolysis (kJ/mol)
C-H   C#C[CH]C=CB(O)O + [H]   321.9
C-C   C#C[CH2] + [CH]=CB(O)O  363.3
C-H   C#CCC=[C]B(O)O + [H]    436.9
C-H   C#CC[C]=CB(O)O + [H]    448.2
C-C   [C]#C + [CH2]C=CB(O)O   451.7
O-H   C#CCC=CB([O])O + [H]    481.1
C-B   [CH]=CCC#C + O[B]O      486.8
C-H   [C]#CCC=CB(O)O + [H]    558.1
B-O   C#CCC=C[B]O + [OH]      624.4